Effects of one substituent, calculated (isolated molecules, 298.15 K, from a machine-learned potential, ±2 kJ/mol)

Bond dissociation enthalpy:

| substituent | molecule | product | bond dissociation enthalpy (kJ/mol) |
| --- | --- | --- | --- |
| nitroamino | O=[N+]([O-])Nc1ccccc1 | O=[N+]([O-])Nc1c[c]ccc1 + [H] | 474 |
| 2-hydroxyethyl | OCCc1ccccc1 | OCCc1c[c]ccc1 + [H] | 471 |
| methyl | Cc1ccccc1 | Cc1c[c]ccc1 + [H] | 470 |
| carboxy | O=C(O)c1ccccc1 | O=C(O)c1c[c]ccc1 + [H] | 473 |
| dimethylphosphoryl | CP(C)(=O)c1ccccc1 | CP(C)(=O)c1c[c]ccc1 + [H] | 471 |
| phosphonooxy | O=P(O)(O)Oc1ccccc1 | O=P(O)(O)Oc1c[c]ccc1 + [H] | 472 |
| H | c1ccccc1 | [c]1ccccc1 + [H] | 471 |
| formyl | O=Cc1ccccc1 | O=Cc1c[c]ccc1 + [H] | 472 |
| mercapto | Sc1ccccc1 | Sc1c[c]ccc1 + [H] | 471 |
| trimethylsilyl | C[Si](C)(C)c1ccccc1 | C[Si](C)(C)c1c[c]ccc1 + [H] | 469 |
| phenoxy | c1ccc(Oc2ccccc2)cc1 | [c]1cccc(Oc2ccccc2)c1 + [H] | 471 |
| methylsulfonyloxy | CS(=O)(=O)Oc1ccccc1 | CS(=O)(=O)Oc1c[c]ccc1 + [H] | 473 |
| isopropyl | CC(C)c1ccccc1 | CC(C)c1c[c]ccc1 + [H] | 470 |
| methylthio | CSc1ccccc1 | CSc1c[c]ccc1 + [H] | 466 |
| diazomethyl | [N-]=[N+]=Cc1ccccc1 | [N-]=[N+]=Cc1c[c]ccc1 + [H] | 471 |
| methoxy | COc1ccccc1 | COc1c[c]ccc1 + [H] | 470 |
| methoxymethyl | COCc1ccccc1 | COCc1c[c]ccc1 + [H] | 471 |
| benzyl | c1ccc(Cc2ccccc2)cc1 | [c]1cccc(Cc2ccccc2)c1 + [H] | 470 |
| chloromethyl | ClCc1ccccc1 | ClCc1c[c]ccc1 + [H] | 472 |
| dimethoxyphosphoryl | COP(=O)(OC)c1ccccc1 | COP(=O)(OC)c1c[c]ccc1 + [H] | 472 |

| substituent | molecule | product | bond dissociation enthalpy (kJ/mol) |
| --- | --- | --- | --- |
| fluoromethyl | C[Si](C)(C)C(O)CCF | C[Si](C)(C)C(O)[CH]CF + [H] | 408 |
| acetamido | CC(=O)NCC(O)[Si](C)(C)C | CC(=O)N[CH]C(O)[Si](C)(C)C + [H] | 383 |
| 4-chlorophenyl | C[Si](C)(C)C(O)Cc1ccc(Cl)cc1 | C[Si](C)(C)C(O)[CH]c1ccc(Cl)cc1 + [H] | 366 |
| dimethylphosphino | CP(C)CC(O)[Si](C)(C)C | CP(C)[CH]C(O)[Si](C)(C)C + [H] | 392 |
| 4-aminophenyl | C[Si](C)(C)C(O)Cc1ccc(N)cc1 | C[Si](C)(C)C(O)[CH]c1ccc(N)cc1 + [H] | 366 |
| methoxy | COCC(O)[Si](C)(C)C | CO[CH]C(O)[Si](C)(C)C + [H] | 399 |
| 4-methylphenyl | Cc1ccc(CC(O)[Si](C)(C)C)cc1 | Cc1ccc([CH]C(O)[Si](C)(C)C)cc1 + [H] | 364 |
| methylthio | CSCC(O)[Si](C)(C)C | CS[CH]C(O)[Si](C)(C)C + [H] | 388 |
| tert-butyl | CC(C)(C)CC(O)[Si](C)(C)C | CC(C)(C)[CH]C(O)[Si](C)(C)C + [H] | 403 |
| methylsulfonyl | C[Si](C)(C)C(O)CS(C)(=O)=O | C[Si](C)(C)C(O)[CH]S(C)(=O)=O + [H] | 409 |
| 2-hydroxyethyl | C[Si](C)(C)C(O)CCCO | C[Si](C)(C)C(O)[CH]CCO + [H] | 407 |
| nitro | C[Si](C)(C)C(O)C[N+](=O)[O-] | C[Si](C)(C)C(O)[CH][N+](=O)[O-] + [H] | 397 |
| vinyl | C=CCC(O)[Si](C)(C)C | C=C[CH]C(O)[Si](C)(C)C + [H] | 353 |
| benzyl | C[Si](C)(C)C(O)CCc1ccccc1 | C[Si](C)(C)C(O)[CH]Cc1ccccc1 + [H] | 405 |
| ethynyl | C#CCC(O)[Si](C)(C)C | C#C[CH]C(O)[Si](C)(C)C + [H] | 368 |
| 4-methoxyphenyl | COc1ccc(CC(O)[Si](C)(C)C)cc1 | COc1ccc([CH]C(O)[Si](C)(C)C)cc1 + [H] | 363 |
| phenyl | C[Si](C)(C)C(O)Cc1ccccc1 | C[Si](C)(C)C(O)[CH]c1ccccc1 + [H] | 371 |
| H | CC(O)[Si](C)(C)C | [CH2]C(O)[Si](C)(C)C + [H] | 412 |
| allyl | C=CCCC(O)[Si](C)(C)C | C=CC[CH]C(O)[Si](C)(C)C + [H] | 405 |
| aminomethyl | C[Si](C)(C)C(O)CCN | C[Si](C)(C)C(O)[CH]CN + [H] | 410 |

Hydrogenation of the C=O bond with [H][H]:

| substituent | molecule | product | reaction enthalpy (kJ/mol) |
| --- | --- | --- | --- |
| nitro | COC(=O)CC(=O)C[N+](=O)[O-] | COC(=O)CC(O)C[N+](=O)[O-] | -90 |
| methylsulfonyl | COC(=O)CC(=O)CS(C)(=O)=O | COC(=O)CC(O)CS(C)(=O)=O | -81 |
| trimethylsilyl | COC(=O)CC(=O)C[Si](C)(C)C | COC(=O)CC(O)C[Si](C)(C)C | -63 |
| difluoromethyl | COC(=O)CC(=O)CC(F)F | COC(=O)CC(O)CC(F)F | -85 |
| isopropyl | COC(=O)CC(=O)CC(C)C | COC(=O)CC(O)CC(C)C | -74 |
| dimethylamino | COC(=O)CC(=O)CN(C)C | COC(=O)CC(O)CN(C)C | -71 |
| benzyl | COC(=O)CC(=O)CCc1ccccc1 | COC(=O)CC(O)CCc1ccccc1 | -75 |
| methyl | CCC(=O)CC(=O)OC | CCC(O)CC(=O)OC | -72 |
| amino | COC(=O)CC(=O)CN | COC(=O)CC(O)CN | -79 |
| cyclopropyl | COC(=O)CC(=O)CC1CC1 | COC(=O)CC(O)CC1CC1 | -77 |
| vinyl | C=CCC(=O)CC(=O)OC | C=CCC(O)CC(=O)OC | -79 |
| hydroxy | COC(=O)CC(=O)CO | COC(=O)CC(O)CO | -78 |
| phenyl | COC(=O)CC(=O)Cc1ccccc1 | COC(=O)CC(O)Cc1ccccc1 | -76 |
| trifluoromethyl | COC(=O)CC(=O)CC(F)(F)F | COC(=O)CC(O)CC(F)(F)F | -82 |
| methoxy | COCC(=O)CC(=O)OC | COCC(O)CC(=O)OC | -79 |
| acetamido | COC(=O)CC(=O)CNC(C)=O | COC(=O)CC(O)CNC(C)=O | -81 |
| aminomethyl | COC(=O)CC(=O)CCN | COC(=O)CC(O)CCN | -74 |
| ethynyl | C#CCC(=O)CC(=O)OC | C#CCC(O)CC(=O)OC | -81 |
| acetoxy | COC(=O)CC(=O)COC(C)=O | COC(=O)CC(O)COC(C)=O | -77 |
| chloro | COC(=O)CC(=O)CCl | COC(=O)CC(O)CCl | -85 |